Electron affinities of radicals, calculated (gas phase, 298.15 K, from a machine-learned potential, ±0.5 kcal/mol)

radical: anion | electron affinity (kcal/mol)
[NH]C(=O)N1CCC(O)CC1=O: [NH-]C(=O)N1CCC(O)CC1=O | 68.8
NC(=O)N1CCC([O])CC1=O: NC(=O)N1CCC([O-])CC1=O | 61.3
NC(=O)N1CCC(O)[CH]C1=O: NC(=O)N1CCC(O)[CH-]C1=O | 59.6
N#CC([O])(Cc1ccc([N+](=O)[O-])cc1)C1CC1: N#CC([O-])(Cc1ccc([N+](=O)[O-])cc1)C1CC1 | 82.3
[N-]=[N+]=N[CH]C(=O)CF: [N-]=[N+]=N[CH-]C(=O)CF | 47.9
[N-]=[N+]=NCC(=O)[CH]F: [N-]=[N+]=NCC(=O)[CH-]F | 52.4
[CH2]C(=O)OC1CCCC(C=O)O1: [CH2-]C(=O)OC1CCCC(C=O)O1 | 48.3
[O]c1ccnc(C=O)c1: O=Cc1cc([O-])ccn1 | 78.3
[O]Cc1ncncn1: [O-]Cc1ncncn1 | 55.5
CCc1cccc2cc([NH])[nH]c12: CCc1cccc2cc([NH-])[nH]c12 | 37.8
CCc1cccc2c1[N]C(N)=C2: CCc1cccc2cc(N)[n-]c12 | 50.0
O=C[CH]n1cnnn1: O=C[CH-]n1cnnn1 | 67.6